**Computed heats of reaction (gas phase, 298.15 K, machine-learned potential, ±3 kJ/mol)**

reaction	type	ΔH (kJ/mol)	Gibbs energy of reaction (kJ/mol)	log10 K
CC(C)(C)CC(C)(C)O + ClCl ⇌ CC(C)(C)CC(C)(O)CCl + Cl	chlorination of a saturated carbon	-124	-121	21.1
CC(C)(C)CC(C)(C)S(C)(=O)=O + ClCl ⇌ CC(C)(C)CC(C)(C)S(=O)(=O)CCl + Cl	chlorination of a saturated carbon	-91	-88	15.3
CC(C)(C)CC(C)(C)[N+](=O)[O-] + C ⇌ CC(C)[N+](=O)[O-] + CCC(C)(C)C	exchange of groups with methane	11	-5	0.8
CC(C)(C)CC(F)(F)F + ClCl ⇌ CC(C)(C)C(Cl)C(F)(F)F + Cl	chlorination of a saturated carbon	-100	-97	16.9
CC(C)(C)CC1CC1 + [H][H] ⇌ CCCCC(C)(C)C	opening of the three-membered ring with hydrogen	-150	-119	20.8
CC(C)(C)F + C ⇌ CC + CC(C)F	exchange of groups with methane	32	25	-4.3